## Vibrations (calculated, isolated molecules, harmonic)

### C=C[C@](C)(c1cc(Br)ncn1)c1cn[nH]n1, C10H10BrN5

Frequencies (harmonic, cm-1): 18, 42, 54, 72, 96, 157, 168, 192, 233, 257, 276, 297, 323, 354, 381, 404, 435, 490, 519, 557, 634, 675, 721, 727, 746, 761, 796, 864, 878, 894, 930, 946, 988, 992, 1002, 1015, 1021, 1054, 1104, 1117, 1137, 1165, 1185, 1208, 1222, 1249, 1275, 1321, 1331, 1349, 1356, 1401, 1406, 1455, 1482, 1485, 1495, 1508, 1556, 1572, 1604, 1689, 3052, 3132, 3142, 3156, 3160, 3196, 3230, 3243, 3281, 3674
Zero-point energy: 5.326 eV
Entropy at 298.15 K (vibrations below 60 cm^-1 counted as 60): 510.3 J/(mol K)
Rotational constants (GHz): 0.591, 0.278, 0.221

### C=CCCOC(=O)/C=C\C(C)(C)C, C11H18O2

Frequencies (harmonic, cm-1): 15, 42, 62, 68, 100, 122, 151, 215, 218, 236, 250, 272, 289, 301, 336, 367, 373, 404, 431, 449, 495, 616, 652, 707, 718, 766, 813, 837, 894, 940, 947, 953, 955, 968, 972, 1011, 1012, 1024, 1050, 1062, 1064, 1080, 1191, 1211, 1240, 1249, 1263, 1272, 1306, 1325, 1328, 1344, 1396, 1398, 1417, 1425, 1458, 1460, 1484, 1491, 1494, 1499, 1502, 1508, 1517, 1533, 1683, 1696, 1771, 3025, 3031, 3034, 3048, 3078, 3098, 3098, 3100, 3102, 3112, 3126, 3141, 3144, 3152, 3154, 3156, 3194, 3238
Zero-point energy: 7.361 eV
Entropy at 298.15 K (vibrations below 60 cm^-1 counted as 60): 513.2 J/(mol K)
Rotational constants (GHz): 2.118, 0.294, 0.282